Computed bond lengths and angles (isolated molecules, atoms numbered as in the SMILES, hydrogens last):

OB(O)[C@@H]1C[C@@H]1CF:

bond   length (Å)
O1-B2  1.364
B2-O3  1.368
B2-C4  1.555
C4-C5  1.515
C5-C6  1.491
C6-C7  1.491
C7-F8  1.395
C6-C4  1.524

angle     value (degrees)
O1-B2-O3  117.3
O1-B2-C4  119.6
O3-B2-C4  123.1
B2-C4-C5  120.5
B2-C4-C6  121.4
C5-C4-C6  58.8
C4-C5-C6  60.9
C5-C6-C7  119.3
C5-C6-C4  60.3
C7-C6-C4  120.2
C6-C7-F8  110.1

OB(O)[C@@H]1C[C@H]1CF:

bond   length (Å)
O1-B2  1.364
B2-O3  1.368
B2-C4  1.551
C4-C5  1.518
C5-C6  1.489
C6-C7  1.489
C7-F8  1.392
C6-C4  1.519

angle     value (degrees)
O1-B2-O3  117.7
O1-B2-C4  118.2
O3-B2-C4  124.1
B2-C4-C5  118.8
B2-C4-C6  117.9
C5-C4-C6  58.7
C4-C5-C6  60.7
C5-C6-C7  118.1
C5-C6-C4  60.6
C7-C6-C4  117.9
C6-C7-F8  110.7

OB(O)[C@@H]1C[C@@H]1Oc1ccccc1:

bond     length (Å)
O1-B2    1.364
B2-O3    1.362
B2-C4    1.559
C4-C5    1.533
C5-C6    1.473
C6-O7    1.404
O7-C8    1.374
C8:C9    1.390
C9:C10   1.394
C10:C11  1.387
C11:C12  1.393
C12:C13  1.386
C6-C4    1.509
C13:C8   1.393

angle      value (degrees)
O1-B2-O3   118.6
O1-B2-C4   123.5
O3-B2-C4   117.9
B2-C4-C5   118.0
B2-C4-C6   121.3
C5-C4-C6   57.9
C4-C5-C6   60.2
C5-C6-O7   115.5
C5-C6-C4   61.8
O7-C6-C4   119.0
C6-O7-C8   116.3
O7-C8-C9   123.8
O7-C8-C13  115.6
C9-C8-C13  120.6

OB(O)[C@@H]1C[C@H]1Oc1ccccc1:

bond     length (Å)
O1-B2    1.364
B2-O3    1.368
B2-C4    1.548
C4-C5    1.530
C5-C6    1.471
C6-O7    1.396
O7-C8    1.367
C8:C9    1.391
C9:C10   1.394
C10:C11  1.387
C11:C12  1.394
C12:C13  1.385
C6-C4    1.517
C13:C8   1.395

angle      value (degrees)
O1-B2-O3   117.7
O1-B2-C4   118.1
O3-B2-C4   124.1
B2-C4-C5   119.8
B2-C4-C6   118.5
C5-C4-C6   57.7
C4-C5-C6   60.7
C5-C6-O7   115.4
C5-C6-C4   61.6
O7-C6-C4   117.5
C6-O7-C8   116.5
O7-C8-C9   124.1
O7-C8-C13  115.6
C9-C8-C13  120.2